A molecule relaxed and distorted, calculated positions (pm). Atoms in the order of the SMILES, hydrogens last

C=CC[C@@H](O)CC#N:

47 zJ higher:
C1: at (-156.7, 22.7, 213.4)
C2: at (-29.8, -12.8, 174.6)
C3: at (-4.0, -103.9, 59.8)
C4: at (74.8, -35.0, -45.5)
O5: at (108.8, -133.8, -144.2)
C6: at (-2.4, 77.8, -115.5)
C7: at (72.4, 141.3, -221.6)
N8: at (133.6, 184.0, -307.3)
H9: at (-167.3, 85.3, 302.4)
H10: at (-238.5, -9.9, 164.4)
H11: at (56.5, 24.1, 228.9)
H12: at (56.2, -190.8, 90.2)
H13: at (-97.1, -143.8, 18.6)
H14: at (167.0, 8.8, -6.5)
H15: at (165.3, -94.2, -215.1)
H16: at (-34.5, 150.8, -38.8)
H17: at (-95.5, 38.4, -159.0)

Relaxed:
C1: at (-152.9, 21.7, 216.3)
C2: at (-31.2, -14.3, 176.1)
C3: at (-3.8, -104.1, 59.5)
C4: at (75.6, -35.0, -50.2)
O5: at (107.9, -134.2, -145.6)
C6: at (-5.9, 77.8, -114.3)
C7: at (70.0, 139.5, -222.8)
N8: at (135.4, 181.8, -308.3)
H9: at (-167.1, 86.5, 301.6)
H10: at (-241.5, -13.7, 165.4)
H11: at (55.4, 22.8, 230.1)
H12: at (54.7, -190.4, 91.4)
H13: at (-97.1, -141.6, 17.3)
H14: at (166.9, 8.0, -7.6)
H15: at (163.3, -94.9, -213.7)
H16: at (-31.4, 153.4, -40.2)
H17: at (-98.3, 36.6, -154.9)